Effects of one substituent (calculated, isolated molecules, 298.15 K, ±0.6 kcal/mol)

Bond dissociation enthalpy

substituent     molecule                        product                                 bond dissociation enthalpy (kcal/mol)
methylsulfonyl  CC(C)(C)c1cc(S(C)(=O)=O)[nH]n1  CC(C)(C)c1[c]c(S(C)(=O)=O)[nH]n1 + [H]  121.1
H               CC(C)(C)c1cc[nH]n1              CC(C)(C)c1[c]c[nH]n1 + [H]              120.0
benzyl          CC(C)(C)c1cc(Cc2ccccc2)[nH]n1   CC(C)(C)c1[c]c(Cc2ccccc2)[nH]n1 + [H]   119.7
acetyl          CC(=O)c1cc(C(C)(C)C)n[nH]1      CC(=O)c1[c]c(C(C)(C)C)n[nH]1 + [H]      119.9
cyclopropyl     CC(C)(C)c1cc(C2CC2)[nH]n1       CC(C)(C)c1[c]c(C2CC2)[nH]n1 + [H]       119.5

substituent    molecule                 product                          bond dissociation enthalpy (kcal/mol)
formyl         Cc1ccc2cccc(C=O)c2c1     Cc1ccc2c[c]cc(C=O)c2c1 + [H]     113.3
dimethylamino  Cc1ccc2cccc(N(C)C)c2c1   Cc1ccc2c[c]cc(N(C)C)c2c1 + [H]   112.3
isopropyl      Cc1ccc2cccc(C(C)C)c2c1   Cc1ccc2c[c]cc(C(C)C)c2c1 + [H]   112.5
carbamoyl      Cc1ccc2cccc(C(N)=O)c2c1  Cc1ccc2c[c]cc(C(N)=O)c2c1 + [H]  113.0
H              Cc1ccc2ccccc2c1          Cc1ccc2c[c]ccc2c1 + [H]          112.8

Oxime formation with NO

substituent     molecule                product                      reaction enthalpy (kcal/mol)
methoxy         COC(CC=O)CCCO           COC(CC=NO)CCCO + O           -13.0
methoxymethyl   COCC(CC=O)CCCO          COCC(CC=NO)CCCO + O          -12.9
fluoromethyl    O=CCC(CF)CCCO           OCCCC(CF)CC=NO + O           -10.7
trimethylsilyl  C[Si](C)(C)C(CC=O)CCCO  C[Si](C)(C)C(CC=NO)CCCO + O  -11.4
H               O=CCCCCCO               OCCCCCC=NO + O               -12.1